## Bond strengths, computed (gas phase, 298.15 K, machine-learned potential, ±2 kJ/mol)

### Cc1ccc(C2CC2c2ccc(N)cc2)cc1

{"bond": "C-H", "radicals_formed": "Cc1ccc(C2CC2c2c[c]c(N)cc2)cc1 + hydrogen atom, [H]", "bond_dissociation_enthalpy_kj_per_mol": 472.6}
{"bond": "C-C", "radicals_formed": "Cc1ccc(C2[CH]C2)cc1 + Nc1cc[c]cc1", "bond_dissociation_enthalpy_kj_per_mol": 472.3}
{"bond": "C-C", "radicals_formed": "Cc1cc[c]cc1 + Nc1ccc(C2[CH]C2)cc1", "bond_dissociation_enthalpy_kj_per_mol": 470.7}
{"bond": "C-H", "radicals_formed": "Cc1[c]cc(C2CC2c2ccc(N)cc2)cc1 + hydrogen atom, [H]", "bond_dissociation_enthalpy_kj_per_mol": 470.1}
{"bond": "C-H", "radicals_formed": "Cc1c[c]c(C2CC2c2ccc(N)cc2)cc1 + hydrogen atom, [H]", "bond_dissociation_enthalpy_kj_per_mol": 469.8}
{"bond": "C-H", "radicals_formed": "Cc1ccc(C2CC2c2[c]cc(N)cc2)cc1 + hydrogen atom, [H]", "bond_dissociation_enthalpy_kj_per_mol": 467.9}
{"bond": "C-H", "radicals_formed": "Cc1ccc(C2[CH]C2c2ccc(N)cc2)cc1 + hydrogen atom, [H]", "bond_dissociation_enthalpy_kj_per_mol": 451.8}
{"bond": "C-N", "radicals_formed": "Cc1ccc(C2CC2c2cc[c]cc2)cc1 + amino radical, [NH2]", "bond_dissociation_enthalpy_kj_per_mol": 434.4}
{"bond": "C-C", "radicals_formed": "methyl radical, [CH3] + Nc1ccc(C2CC2c2cc[c]cc2)cc1", "bond_dissociation_enthalpy_kj_per_mol": 432.4}
{"bond": "C-H", "radicals_formed": "Cc1ccc([C]2CC2c2ccc(N)cc2)cc1 + hydrogen atom, [H]", "bond_dissociation_enthalpy_kj_per_mol": 404.6}
{"bond": "C-H", "radicals_formed": "Cc1ccc(C2C[C]2c2ccc(N)cc2)cc1 + hydrogen atom, [H]", "bond_dissociation_enthalpy_kj_per_mol": 401.6}
{"bond": "N-H", "radicals_formed": "Cc1ccc(C2CC2c2ccc([NH])cc2)cc1 + hydrogen atom, [H]", "bond_dissociation_enthalpy_kj_per_mol": 372.7}
{"bond": "C-H", "radicals_formed": "[CH2]c1ccc(C2CC2c2ccc(N)cc2)cc1 + hydrogen atom, [H]", "bond_dissociation_enthalpy_kj_per_mol": 371.9}

### ClC1CC1C1CC1

{"bond": "C-H", "radicals_formed": "ClC1CC1C1[CH]C1 + hydrogen atom, [H]", "bond_dissociation_enthalpy_kj_per_mol": 453.7}
{"bond": "C-H", "radicals_formed": "ClC1[CH]C1C1CC1 + hydrogen atom, [H]", "bond_dissociation_enthalpy_kj_per_mol": 451.1}
{"bond": "C-C", "radicals_formed": "ClC1[CH]C1 + [CH]1CC1", "bond_dissociation_enthalpy_kj_per_mol": 447.8}
{"bond": "C-H", "radicals_formed": "Cl[C]1CC1C1CC1 + hydrogen atom, [H]", "bond_dissociation_enthalpy_kj_per_mol": 437.9}
{"bond": "C-H", "radicals_formed": "ClC1CC1[C]1CC1 + hydrogen atom, [H]", "bond_dissociation_enthalpy_kj_per_mol": 437.1}
{"bond": "C-H", "radicals_formed": "ClC1C[C]1C1CC1 + hydrogen atom, [H]", "bond_dissociation_enthalpy_kj_per_mol": 431.0}
{"bond": "C-Cl", "radicals_formed": "chlorine atom, [Cl] + [CH]1CC1C1CC1", "bond_dissociation_enthalpy_kj_per_mol": 383.8}